Reaction thermochemistry (calculated, gas phase, 298.15 K, from a machine-learned potential, ±0.8 kcal/mol):

{"reaction": "Nc1ccc2ccc(S)cc2n1 + chlorine (ClCl) = Nc1cc(Cl)c2ccc(S)cc2n1 + hydrogen chloride (Cl)", "delta_h_kcal_per_mol": -29.4, "gibbs_energy_of_reaction_kcal_per_mol": -28.9}
{"reaction": "Nc1ccc2ccc(S)nc2c1 + chlorine (ClCl) = Nc1ccc2c(Cl)cc(S)nc2c1 + hydrogen chloride (Cl)", "delta_h_kcal_per_mol": -29.4, "gibbs_energy_of_reaction_kcal_per_mol": -28.9}
{"reaction": "Nc1ccc2ccc([N+](=O)[O-])cc2n1 + 3 hydrogen ([H][H]) = Nc1ccc2ccc(N)nc2c1 + 2 water (O)", "delta_h_kcal_per_mol": -110.1, "gibbs_energy_of_reaction_kcal_per_mol": -106.8}
{"reaction": "Nc1ccc2ccc([N+](=O)[O-])nc2c1 + nitric acid (O[N+](=O)[O-]) = Nc1ccc2c([N+](=O)[O-])cc([N+](=O)[O-])nc2c1 + water (O)", "delta_h_kcal_per_mol": -23.6, "gibbs_energy_of_reaction_kcal_per_mol": -22.3}
{"reaction": "O=C(O)c1ccc2ccc(Br)nc2c1 + chlorine (ClCl) = O=C(O)c1ccc2c(Cl)cc(Br)nc2c1 + hydrogen chloride (Cl)", "delta_h_kcal_per_mol": -28.4, "gibbs_energy_of_reaction_kcal_per_mol": -27.8}
{"reaction": "O=C(O)c1ccc2ccc(C(=O)O)nc2c1 + methane (C) = Cc1ccc2ccc(C(=O)O)cc2n1 + formic acid (O=CO)", "delta_h_kcal_per_mol": 8.1, "gibbs_energy_of_reaction_kcal_per_mol": 5.1}